## Heats of reaction (computed, gas phase, 298.15 K, ±3 kJ/mol)

reaction: heat of reaction (kJ/mol); Gibbs energy of reaction (kJ/mol)
Cc1nc(Br)c[nH]1 + O[N+](=O)[O-] → Cc1nc(Br)c([N+](=O)[O-])[nH]1 + O: -110.6; -104.5
Cc1nc(Br)c[nH]1 + Cl → Cc1nc(Cl)c[nH]1 + Br: 3.8; 3.9
Cc1nc(Br)c[nH]1 + ClCl → Cc1nc(Br)c(Cl)[nH]1 + Cl: -106.7; -105.1
Cc1nc(Br)c[nH]1 + ClCl → ClCc1nc(Br)c[nH]1 + Cl: -109.6; -105.0
CC(C)(C)C(CS)C(=O)NCC(F)(F)F + C → CC(C)(C)CC(=O)NCC(F)(F)F + CCS: 15.5; 3.8
CC(C)(C)C(CS)C(=O)NCC(F)(F)F + ClCl → CC(C)(C)C(CS)C(=O)NC(Cl)C(F)(F)F + Cl: -109.3; -105.8
CC(C)(C)C(CS)C(=O)NCC(F)(F)F + ClCl → CC(C)(CCl)C(CS)C(=O)NCC(F)(F)F + Cl: -124.4; -119.6
CC(C)(C)C(CS)C(=O)NCC(F)(F)F + C → CC(C)C + CC(CS)C(=O)NCC(F)(F)F: 14.3; 3.8
OCC1CCCC1 + ClCl → OC(Cl)C1CCCC1 + Cl: -147.6; -144.5
OCC1CCCC1 → O=CC1CCCC1 + [H][H]: 67.0; 31.8
OCC1CCCC1 + C → CC1CCCC1 + CO: 22.5; 14.7
OCC1CCCC1 + ClCl → OCC1CCCC1Cl + Cl: -138.6; -133.8
Cc1c[nH]c(C#N)n1 + O → Cc1c[nH]c(C(N)=O)n1: -113.9; -66.6
Cc1c[nH]c(C#N)n1 + O[N+](=O)[O-] → Cc1nc(C#N)[nH]c1[N+](=O)[O-] + O: -108.9; -103.9
Cc1c[nH]c(C#N)n1 + ClCl → N#Cc1nc(CCl)c[nH]1 + Cl: -106.7; -104.5
CB(C)C[SiH3] + ClCl → CB(C[SiH3])CCl + Cl: -114.8; -110.2
CB(C)C[SiH3] + ClCl → CB(C)C([SiH3])Cl + Cl: -108.4; -103.9
CC(=O)OCSCOC(C)=O + ClCl → CC(=O)OCSCOC(=O)CCl + Cl: -96.9; -92.3
CC(=O)OCSCOC(C)=O + O → CC(=O)O + CC(=O)OCSCO: -1.2; -8.9
CC(=O)OCSCOC(C)=O + ClCl → CC(=O)OCSC(Cl)OC(C)=O + Cl: -115.6; -112.8
CC(=O)OCSCOC(C)=O + C → CC + CC(=O)OCSCOC=O: 45.8; 41.3
CC(=O)Nc1ccc(-c2ccc(C)cc2)cc1 + ClCl → CC(=O)Nc1ccc(-c2ccc(CCl)cc2)cc1 + Cl: -114.5; -109.3
CC(=O)Nc1ccc(-c2ccc(C)cc2)cc1 + ClCl → CC(=O)Nc1ccc(-c2ccc(C)cc2Cl)cc1 + Cl: -117.4; -114.5
CC(=O)Nc1ccc(-c2ccc(C)cc2)cc1 + ClCl → CC(=O)Nc1ccc(-c2ccc(C)cc2)cc1Cl + Cl: -127.9; -125.0
CC(=O)Nc1ccc(-c2ccc(C)cc2)cc1 + ClCl → Cc1ccc(-c2ccc(NC(=O)CCl)cc2)cc1 + Cl: -113.5; -108.0
O=C(O)C1COC(C(F)(F)F)C1 → FC(F)(F)C1CCCO1 + O=C=O: -26.2; -72.1
O=C(O)C1COC(C(F)(F)F)C1 + C → CC1COC(C(F)(F)F)C1 + O=CO: 34.7; 25.8
O=C(O)C1COC(C(F)(F)F)C1 + CN → CNC(=O)C1COC(C(F)(F)F)C1 + O: -28.8; -25.6
O=C(O)C1COC(C(F)(F)F)C1 + C → CC1CC(C(=O)O)CO1 + FC(F)F: 25.3; 16.6